# Bond strengths, computed (isolated molecules, 298.15 K, ±0.02 eV)

## CC(C)(C)C(N)=O

bond: radicals formed, bond dissociation enthalpy (eV)
C-C: [CH3] + C[C](C)C(N)=O, 3.480
C-C: C[C](C)C + N[C]=O, 3.595
C-N: CC(C)(C)[C]=O + [NH2], 4.184
C-H: [CH2]C(C)(C)C(N)=O + [H], 4.358
N-H: CC(C)(C)C([NH])=O + [H], 4.789

## CC(C)(C)CC(C)(C)C

C-C: C[C](C)C + [CH2]C(C)(C)C, 3.499
C-C: [CH3] + C[C](C)CC(C)(C)C, 3.533
C-H: CC(C)(C)[CH]C(C)(C)C + [H], 4.242
C-H: [CH2]C(C)(C)CC(C)(C)C + [H], 4.376

## CC(C)(C)CC(C)(C)F

C-C: [CH3] + C[C](C)CC(C)(C)F, 3.605
C-C: C[C](C)C + [CH2]C(C)(C)F, 3.628
C-C: [CH2]C(C)(C)C + C[C](C)F, 3.730
C-C: C[C](F)CC(C)(C)C + [CH3], 3.773
C-H: CC(C)(C)[CH]C(C)(C)F + [H], 4.289
C-H: [CH2]C(C)(C)CC(C)(C)F + [H], 4.365
C-H: [CH2]C(C)(F)CC(C)(C)C + [H], 4.429
C-F: C[C](C)CC(C)(C)C + [F], 4.885

## CC(C)(C)CC(C)(C)O

C-C: [CH2]C(C)(C)C + C[C](C)O, 3.506
C-C: C[C](O)CC(C)(C)C + [CH3], 3.558
C-C: C[C](C)C + [CH2]C(C)(C)O, 3.566
C-C: [CH3] + C[C](C)CC(C)(C)O, 3.585
C-O: C[C](C)CC(C)(C)C + [OH], 3.971
C-H: CC(C)(C)[CH]C(C)(C)O + [H], 4.251
C-H: [CH2]C(C)(C)CC(C)(C)O + [H], 4.377
C-H: [CH2]C(C)(O)CC(C)(C)C + [H], 4.409
O-H: CC(C)(C)CC(C)(C)[O] + [H], 4.538

## CC(C)(C)CC(F)(F)F

C-C: [CH3] + C[C](C)CC(F)(F)F, 3.691
C-C: C[C](C)C + [CH2]C(F)(F)F, 3.824
C-C: [CH2]C(C)(C)C + F[C](F)F, 4.331
C-H: CC(C)(C)[CH]C(F)(F)F + [H], 4.386
C-H: [CH2]C(C)(C)CC(F)(F)F + [H], 4.448
C-F: CC(C)(C)C[C](F)F + [F], 5.471

## CC(C)(C)CC1CC1

C-C: C[C](C)C + [CH2]C1CC1, 3.615
C-C: [CH3] + C[C](C)CC1CC1, 3.780
C-H: CC(C)(C)[CH]C1CC1 + [H], 4.230
C-C: [CH2]C(C)(C)C + [CH]1CC1, 4.264
C-H: [CH2]C(C)(C)CC1CC1 + [H], 4.424
C-H: CC(C)(C)C[C]1CC1 + [H], 4.574
C-H: CC(C)(C)CC1[CH]C1 + [H], 4.711

## CC(C)(C)F

C-C: [CH3] + C[C](C)F, 3.944
C-H: [CH2]C(C)(C)F + [H], 4.489
C-F: C[C](C)C + [F], 5.064

## CC(C)(C)N

C-C: [CH3] + C[C](C)N, 3.574
C-N: C[C](C)C + [NH2], 3.721
N-H: CC(C)(C)[NH] + [H], 4.372
C-H: [CH2]C(C)(C)N + [H], 4.410